Distorted molecules, calculated positions (Å) and forces (kJ/mol/Å, ±0.9). Atoms in the order of the SMILES, hydrogens last

CS(=O)(=O)[C@@H](O)[C@@H](O)CCl

Energy above the relaxed shape: 401.6 kJ/mol

{"atoms": ["C", "S", "O", "O", "C", "O", "C", "O", "C", "Cl", "H", "H", "H", "H", "H", "H", "H", "H", "H"],
 "positions": [[-2.224, 1.579, 0.171], [-1.21, 0.026, 0.005], [-1.717, -0.755, -1.103], [-1.191, -0.397, 1.376], [0.457, 0.638, -0.27], [0.853, 1.728, 0.51], [1.429, -0.596, -0.063], [1.571, -0.584, 1.413], [1.317, -1.69, -0.595], [1.356, -1.684, -2.486], [-2.054, 2.045, -0.752], [-1.791, 2.137, 0.822], [-3.205, 1.306, 0.367], [0.363, 0.903, -1.195], [1.07, 1.365, 1.384], [2.354, -0.06, -0.196], [0.604, -0.852, 1.737], [2.076, -2.565, -0.428], [0.227, -2.213, -0.432]],
 "forces": [[57.2, -408.4, -427.8], [-239.3, 261.3, 69.6], [83.0, 22.9, 89.2], [7.2, -171.5, 88.2], [45.9, -228.3, 382.2], [-70.1, -68.9, -21.1], [281.5, 1664.2, 837.2], [-327.1, -198.3, 48.4], [-371.3, -1790.1, -765.9], [2.4, 49.8, 110.0], [-50.6, 74.0, -148.4], [244.4, 307.9, 445.1], [-160.7, -50.2, 24.5], [28.5, 177.1, -553.2], [8.3, -5.6, -20.2], [75.2, -9.4, -109.8], [256.9, 63.6, -56.1], [-115.2, 204.3, 27.7], [243.7, 105.7, -19.5]]}

C=C(CO/C=C/[N+](=O)[O-])[Si](C)(C)C

Energy above the relaxed shape: 35.1 kJ/mol

{"atoms": ["C", "C", "C", "O", "C", "C", "N", "O", "O", "Si", "C", "C", "C", "H", "H", "H", "H", "H", "H", "H", "H", "H", "H", "H", "H", "H", "H", "H"],
 "positions": [[-0.719, -0.989, -1.926], [-0.628, -0.772, -0.608], [-1.863, -0.34, 0.134], [-1.599, 0.675, 1.118], [-1.368, 1.91, 0.676], [-1.325, 2.318, -0.599], [-1.075, 3.712, -0.864], [-1.036, 4.033, -2.046], [-0.914, 4.486, 0.072], [0.96, -1.108, 0.35], [2.107, -2.097, -0.738], [1.789, 0.493, 0.831], [0.506, -2.075, 1.881], [0.113, -1.37, -2.503], [-1.638, -0.801, -2.475], [-2.644, 0.016, -0.543], [-2.26, -1.167, 0.72], [-1.208, 2.62, 1.474], [-1.429, 1.727, -1.489], [2.391, -1.546, -1.635], [3.024, -2.33, -0.194], [1.655, -3.04, -1.048], [1.2, 1.053, 1.556], [2.762, 0.287, 1.281], [1.953, 1.133, -0.037], [1.289, -2.271, 2.402], [0.028, -3.022, 1.628], [-0.178, -1.506, 2.512]],
 "forces": [[-0.2, -0.4, -3.0], [2.6, -0.7, -1.8], [-1.9, 1.2, 1.0], [0.1, 1.5, -0.9], [-0.2, -2.4, 4.9], [-0.4, 1.0, -5.0], [0.2, -2.0, 0.0], [-0.4, -0.4, -2.1], [0.4, 2.2, 2.6], [-9.0, 1.0, -2.5], [0.5, -1.2, 0.1], [1.7, 1.7, -0.4], [-477.3, 117.6, -313.7], [-1.7, 1.0, 1.6], [0.9, -0.4, 0.4], [0.7, -0.6, -0.1], [0.5, 0.8, 0.0], [-0.4, -0.8, -0.6], [-0.1, 0.5, 1.0], [0.4, 0.6, 0.0], [0.2, 0.2, -0.2], [-0.4, 0.0, -0.4], [-0.4, -0.4, 0.0], [0.1, 0.3, 0.2], [-0.2, -1.2, 0.9], [499.3, -124.1, 331.0], [-8.1, 3.6, -5.9], [-7.3, 1.3, -7.3]]}

O=[N+]([O-])/C=C\c1cccc([SiH3])c1

Energy above the relaxed shape: 333.7 kJ/mol

{"atoms": ["O", "N", "O", "C", "C", "C", "C", "C", "C", "C", "Si", "C", "H", "H", "H", "H", "H", "H", "H", "H", "H"],
 "positions": [[-2.003, 3.485, 2.575], [-1.349, 2.869, 1.605], [-1.84, 2.608, 0.602], [-0.014, 2.331, 2.03], [0.337, 1.262, 1.604], [-0.051, 0.268, 0.657], [-1.336, -0.123, 0.505], [-1.74, -1.157, -0.402], [-0.722, -1.576, -1.276], [0.622, -1.326, -1.162], [2.154, -1.964, -2.265], [0.985, -0.379, -0.162], [0.322, 2.958, 2.888], [1.434, 1.086, 2.079], [-2.163, 0.321, 1.058], [-2.828, -1.485, -0.586], [-0.959, -2.492, -2.031], [3.224, -2.217, -1.604], [1.472, -3.371, -2.732], [2.124, -1.219, -3.583], [2.019, 0.107, 0.021]],
 "forces": [[211.2, -124.8, -222.8], [-49.2, 225.3, 721.2], [-148.9, -84.5, -469.0], [-474.3, 965.2, 387.2], [759.4, -789.6, -129.9], [190.2, -142.3, -188.3], [-323.8, -156.9, -51.9], [49.2, 102.7, -77.5], [-196.8, -438.3, -177.3], [331.3, 210.2, 97.3], [-806.2, -87.7, -338.7], [-45.7, 172.4, 100.1], [8.3, -74.0, -107.2], [-231.3, -20.9, -103.0], [47.9, -0.1, 17.2], [191.9, 64.1, 58.1], [19.6, 232.4, 152.6], [443.9, -53.2, 260.6], [109.1, 137.5, 48.6], [57.4, -1.3, 77.3], [-143.1, -136.4, -54.6]]}

C=CC(C=C)O/C=C\CC(=O)O

Energy above the relaxed shape: 212.5 kJ/mol

{"atoms": ["C", "C", "C", "C", "C", "O", "C", "C", "C", "C", "O", "O", "H", "H", "H", "H", "H", "H", "H", "H", "H", "H", "H", "H"],
 "positions": [[-1.346, -1.509, -2.326], [-1.687, -0.149, -2.273], [-1.348, 0.594, -1.087], [-0.582, 1.789, -1.571], [-0.903, 3.01, -1.395], [-0.62, -0.179, -0.148], [-0.5, 0.422, 1.082], [0.382, -0.085, 1.917], [1.192, -1.294, 1.748], [2.443, -1.323, 2.52], [2.884, -0.514, 3.331], [3.233, -2.42, 2.166], [-0.881, -2.018, -1.704], [-1.697, -2.054, -3.272], [-2.266, 0.273, -3.089], [-2.247, 1.05, -0.671], [0.527, 1.552, -2.064], [-1.863, 3.28, -0.975], [-0.24, 3.954, -1.785], [-0.972, 1.316, 1.243], [0.439, 0.449, 2.983], [0.664, -2.216, 2.035], [1.366, -1.43, 0.655], [4.048, -2.307, 2.731]],
 "forces": [[-574.7, 611.5, -794.3], [44.6, -534.6, -43.2], [20.1, 207.9, 7.4], [507.0, -327.4, -114.4], [25.7, 574.8, -75.3], [-78.3, 35.5, -29.4], [160.9, -199.5, -137.5], [-5.1, 165.0, 426.5], [-67.7, -81.4, -136.9], [304.0, 38.1, 76.2], [-123.0, -114.9, -116.0], [9.2, 109.2, 113.4], [406.6, -399.6, 572.4], [65.6, 75.7, 144.9], [20.7, 20.9, 33.3], [-30.5, -36.5, 53.5], [-293.9, 38.0, 120.2], [-0.9, 10.0, 19.2], [-162.5, -254.9, 98.4], [-131.5, 182.9, 30.6], [-3.8, -115.9, -244.3], [-11.4, 21.3, -1.4], [33.7, -6.6, 76.8], [-114.7, -19.3, -79.9]]}

O=C(Cc1ccncc1)SCCc1ccccc1

Energy above the relaxed shape: 29.0 kJ/mol

{"atoms": ["O", "C", "C", "C", "C", "C", "N", "C", "C", "S", "C", "C", "C", "C", "C", "C", "C", "C", "H", "H", "H", "H", "H", "H", "H", "H", "H", "H", "H", "H", "H", "H", "H"],
 "positions": [[-0.337, 0.718, -2.296], [-1.015, 1.262, -1.462], [-0.602, 2.551, -0.774], [0.423, 2.25, 0.288], [1.721, 1.883, -0.054], [2.625, 1.594, 0.96], [2.33, 1.646, 2.262], [1.061, 1.997, 2.662], [0.102, 2.298, 1.639], [-2.573, 0.651, -0.88], [-2.621, -0.958, -1.698], [-2.23, -2.107, -0.767], [-0.813, -2.01, -0.271], [-0.534, -1.544, 1.013], [0.779, -1.427, 1.459], [1.83, -1.775, 0.62], [1.564, -2.242, -0.663], [0.251, -2.357, -1.103], [-0.176, 3.199, -1.539], [-1.47, 3.039, -0.334], [2.019, 1.807, -1.09], [3.639, 1.305, 0.714], [0.849, 2.031, 3.635], [-0.894, 2.57, 1.962], [-3.637, -1.087, -2.07], [-1.94, -0.884, -2.545], [-2.364, -3.039, -1.321], [-2.916, -2.135, 0.08], [-1.351, -1.267, 1.666], [0.982, -1.056, 2.453], [2.851, -1.682, 0.965], [2.377, -2.513, -1.322], [0.05, -2.713, -2.106]],
 "forces": [[1.0, -1.1, -1.3], [-0.8, 0.9, 1.1], [-1.6, 1.9, 2.1], [20.2, -5.6, 21.0], [-3.7, -0.2, -3.7], [-38.2, 11.6, 27.6], [-89.8, 22.1, 118.7], [149.3, -24.2, -680.8], [45.5, -18.0, 170.0], [0.5, -0.5, 0.2], [-5.0, 0.5, -0.7], [-0.3, -0.8, -1.5], [3.7, -1.1, 1.5], [-1.9, -0.9, -2.4], [1.9, 0.0, -0.3], [0.6, -0.8, 0.5], [-1.3, 0.5, -0.6], [-1.2, 1.4, 2.1], [-0.2, -0.9, 1.3], [-0.4, -0.1, -0.2], [-0.8, 0.4, 0.6], [-0.9, 0.1, 4.7], [-66.1, 9.9, 352.3], [-13.4, 4.1, -13.2], [2.9, 0.1, 0.7], [0.9, 0.0, -0.6], [0.2, 1.0, 0.2], [-0.4, 0.1, 0.9], [-0.4, 0.2, 0.5], [0.2, 0.1, -0.1], [-0.4, 0.3, 0.3], [0.2, -0.4, 0.1], [-0.4, -0.6, -1.1]]}

FC(F)CO/C=C\c1ccncc1

Energy above the relaxed shape: 140.1 kJ/mol

{"atoms": ["F", "C", "F", "C", "O", "C", "C", "C", "C", "C", "N", "C", "C", "H", "H", "H", "H", "H", "H", "H", "H", "H"],
 "positions": [[3.754, 1.469, -2.697], [2.762, 0.852, -2.009], [2.083, 0.144, -3.008], [1.775, 1.765, -1.328], [0.911, 1.071, -0.583], [-0.27, 0.732, -1.213], [-1.228, -0.012, -0.723], [-1.269, -0.53, 0.664], [-2.419, -1.334, 1.024], [-2.505, -1.853, 2.27], [-1.548, -1.66, 3.261], [-0.52, -0.97, 2.823], [-0.277, -0.458, 1.689], [3.213, 0.001, -1.454], [2.426, 2.327, -0.679], [1.434, 2.444, -2.04], [-0.289, 1.071, -2.318], [-2.122, -0.191, -1.415], [-3.162, -1.552, 0.293], [-3.401, -2.472, 2.507], [0.227, -0.861, 3.628], [0.642, 0.177, 1.465]],
 "forces": [[-25.4, 65.7, 70.7], [15.7, -260.2, -193.5], [-25.6, 34.2, 27.6], [394.1, 17.3, 7.6], [-264.6, -117.5, 105.2], [168.0, 136.5, -318.9], [-186.7, -80.9, 91.3], [-122.2, -159.8, 23.2], [201.6, 154.6, -117.8], [-4.0, -89.9, 248.6], [-281.1, -100.6, -181.9], [106.6, -209.8, 747.8], [139.6, 439.8, -795.6], [-27.5, 107.7, 46.8], [-0.6, 50.6, 60.0], [-123.5, 94.6, -121.5], [-10.2, -49.1, 190.4], [140.7, 19.1, 123.9], [-48.9, 1.0, -37.8], [91.3, 51.9, 14.9], [-11.8, 11.3, -47.3], [-125.9, -116.4, 56.6]]}